## Conformers, calculated (gas phase, atoms numbered as in the SMILES, hydrogens last, ±0.4 kJ/mol)

### C=CO[C@H](/C=C/CN)COC

conformer: shape | energy above the lowest (kJ/mol)
- 1: C1-C2-O3-C4 -1°; C2-O3-C4-C5 -157°; O3-C4-C5-C6 124°; C5-C6-C7-N8 -125°; C6-C7-N8-H20 65° | 0.0
- 2: C1-C2-O3-C4 8°; C2-O3-C4-C5 -82°; O3-C4-C5-C6 -3°; C5-C6-C7-N8 6°; C6-C7-N8-H20 67° | 0.7
- 3: C1-C2-O3-C4 7°; C2-O3-C4-C5 -82°; O3-C4-C5-C6 -9°; C5-C6-C7-N8 -116°; C6-C7-N8-H20 -64° | 0.9
- 4: C1-C2-O3-C4 7°; C2-O3-C4-C5 -82°; O3-C4-C5-C6 -3°; C5-C6-C7-N8 5°; C6-C7-N8-H20 66° | 1.4
- 5: C1-C2-O3-C4 -163°; C2-O3-C4-C5 -158°; O3-C4-C5-C6 3°; C5-C6-C7-N8 123°; C6-C7-N8-H20 177° | 2.6

### COS(=O)(=O)c1cccc(CN)c1

- 1: C1-O2-S3-O4 41°; O2-S3-C6-C7 103°; C9-C10-C11-N12 40°; C10-C11-N12-H22 -175° | 0.0
- 2: C1-O2-S3-O4 -41°; O2-S3-C6-C7 -102°; C9-C10-C11-N12 43°; C10-C11-N12-H22 -173° | 0.3
- 3: C1-O2-S3-O4 172°; O2-S3-C6-C7 -76°; C9-C10-C11-N12 -37°; C10-C11-N12-H22 -69° | 0.5
- 4: C1-O2-S3-O4 -173°; O2-S3-C6-C7 -107°; C9-C10-C11-N12 -93°; C10-C11-N12-H22 57° | 2.2
- 5: C1-O2-S3-O4 -40°; O2-S3-C6-C7 -106°; C9-C10-C11-N12 87°; C10-C11-N12-H22 60° | 2.8

### CN(C)c1cnsc1S(N)(=O)=O

- 1: C1-N2-C4-C5 -160°; S7-C8-S9-N10 -2°; C8-S9-N10-H20 -113° | 0.0
- 2: C1-N2-C4-C5 -169°; S7-C8-S9-N10 -6°; C8-S9-N10-H20 124° | 0.9
- 3: C1-N2-C4-C5 -5°; S7-C8-S9-N10 13°; C8-S9-N10-H20 -130° | 1.0
- 4: C1-N2-C4-C5 -7°; S7-C8-S9-N10 -121°; C8-S9-N10-H20 -155° | 4.3